Computed heats of reaction (gas phase, 298.15 K, from a machine-learned potential, ±0.6 kcal/mol)

| reaction | type | ΔH (kcal/mol) |
| --- | --- | --- |
| C=C(C)CC=CCC(C)=O + O = CC(=O)CC=CCC(C)CO | addition of water to the C=C bond | -9.2 |
| C=C(C)CC=CCC(C)=O + ClCl = C=C(CCl)CC=CCC(C)=O + Cl | chlorination of a saturated carbon | -29.4 |
| C=C(C)CC=CCC(C)=O + [H][H] = C=C(C)CCCCC(C)=O | hydrogenation of the C=C bond | -29.3 |
| C=C(C)CC=CCC(C)=O + O = C=C(C)CC=CCC(C)(O)O | hydration of the carbonyl group | -7.3 |
| C=C(C)CC=CCCl + ClCl = C=C(C)C(Cl)C=CCCl + Cl | chlorination of a saturated carbon | -28.7 |
| C=C(C)CC=CCCl + Cl = CC(C)(Cl)CC=CCCl | addition of hydrogen chloride to the C=C bond | -17.9 |
| C=C(C)CC=CCCl + C=CC=C = C=C(C)CC1CC=CCC1CCl | Diels-Alder reaction with 1,3-butadiene | -40.1 |
| C=C(C)CC=CCCl + Br = C=C(C)CC(Br)CCCl | addition of hydrogen bromide to the C=C bond | -17.2 |
| C=C(C)CC=CS(C)(=O)=O + Cl = CC(CCl)CC=CS(C)(=O)=O | addition of hydrogen chloride to the C=C bond | -13.1 |
| C=C(C)CC=CS(C)(=O)=O + C=CC=C = C=C(C)CC1CC=CCC1S(C)(=O)=O | Diels-Alder reaction with 1,3-butadiene | -40.9 |
| C=C(C)CC=CS(C)(=O)=O + ClCl = C=C(C)C(Cl)C=CS(C)(=O)=O + Cl | chlorination of a saturated carbon | -28.1 |
| C=C(C)CC=CS(C)(=O)=O + Br = CC(C)(Br)CC=CS(C)(=O)=O | addition of hydrogen bromide to the C=C bond | -19.0 |